Electron affinities of radicals (calculated, gas phase, 298.15 K, ±0.4 kcal/mol)

radical: anion, electron affinity (kcal/mol)
- COC(=O)[C]1C=N1: COC(=O)[C-]1C=N1, 33.2